# Heats of reaction, calculated (isolated molecules, 298.15 K, machine-learned potential, ±3 kJ/mol)

| reaction | heat of reaction (kJ/mol) | Gibbs energy of reaction (kJ/mol) |
| --- | --- | --- |
| O=Cc1cc(Cl)cc(C=O)n1 + Cl = O=Cc1cccc(C=O)n1 + ClCl | 117.3 | 115.5 |
| OCc1cccc(CO)n1 = O=Cc1cccc(CO)n1 + [H][H] | 68.5 | 32.3 |
| O=Cc1nc(Cc2ccccc2)ccc1Cl + Cl = O=Cc1cccc(Cc2ccccc2)n1 + ClCl | 101.2 | 99.0 |